**Reaction enthalpies from bond strengths, computed (gas phase, 298.15 K, bond dissociation enthalpies in kJ/mol, ±2 kJ/mol)**

CC(C)(CN)C[N+](=O)[O-] + chlorine (ClCl) -> CC(C)(CCl)C[N+](=O)[O-] + NCl: ΔH -3 kJ/mol
  broken: C-N in CC(C)(CN)C[N+](=O)[O-] 370, Cl-Cl in chlorine (ClCl) 242
  formed: C-Cl in CC(C)(CCl)C[N+](=O)[O-] 359, N-Cl in NCl 256